# Computed tautomeric equilibria (isolated molecules, 298.15 K, ±1.5 kJ/mol)

tautomer A: tautomer B, ΔH (A to B) (kJ/mol), ΔG (A to B) (kJ/mol)
O=CCCC(F)Cl: OC=CCC(F)Cl, 37.7, 36.5
CC(=O)C1CCC(=O)C(CO)C1: CC(O)=C1CCC(=O)C(CO)C1, 44.8, 44.9
CC(=O)C1CCC(=O)C(CO)C1: C=C(O)C1CCC(=O)C(CO)C1, 44.8, 47.4
CC(=O)C1CCC(=O)C(CO)C1: C=C(O)C1CCC(O)=C(CO)C1, 83.4, 85.3
CC(=O)C1CCC(=O)C(CO)C1: CC(O)=C1CC=C(O)C(CO)C1, 83.8, 87.3
O=C(O)C1CCC1=O: OC1=CCC1=C(O)O, 159.9, 159.6
O=C(O)C1CCC1=O: O=C(O)C1=C(O)CC1, 23.4, 26.2
O=C(O)C1CCC1=O: O=C1CCC1=C(O)O, 53.1, 56.5
O=C(O)C1CCC1=O: O=C(O)C1CC=C1O, 57.2, 59.2
O=CNC(=O)O: O=CN=C(O)O, 53.1, 54.2
O=CNC(=O)O: O=C(O)N=CO, 43.1, 43.6
CC(=O)N1CCNCC1: C=C(O)N1CCNCC1, 98.5, 100.3